# Calculated reaction enthalpies from bond strengths (isolated molecules, 298.15 K, bond dissociation enthalpies in kcal/mol, from a machine-learned potential, ±0.5 kcal/mol)

Brc1ccc(Br)nc1 + chlorine, ClCl -> hydrogen chloride, Cl + Clc1cc(Br)ncc1Br; broken H-C in Brc1ccc(Br)nc1 113.8, Cl-Cl in chlorine, ClCl 57.8; formed H-Cl in hydrogen chloride, Cl 103.0, C-Cl in Clc1cc(Br)ncc1Br 95.6; ΔH 171.6 - 198.6 = -27.0 kcal/mol